## Bonds broken and formed, calculated (isolated molecules, 298.15 K, bond dissociation enthalpies in kcal/mol, ±0.5 kcal/mol)

CC(C)CC=CC(=O)CO + O → CC(C)CC=CO + O=CCO; broken C-C in CC(C)CC=CC(=O)CO 100.2, O-H in O 118.6; formed C-O in CC(C)CC=CO 109.3, C-H in O=CCO 91.5; ΔH 218.8 - 200.8 = 18.0 kcal/mol